Electron affinities of radicals, computed (isolated molecules, 298.15 K, ±2 kJ/mol)

radical                 anion                    electron affinity (kJ/mol)
[CH2]C(=O)OC(C=C)N=C=O  C=CC(N=C=O)OC([CH2-])=O  219
[CH2]C(=O)NCCCCCC(=O)O  [CH2-]C(=O)NCCCCCC(=O)O  226
CC(=O)[N]CCCCCC(=O)O    CC(=O)[N-]CCCCCC(=O)O    327
CC(=O)NCCCC[CH]C(=O)O   CC(=O)NCCCC[CH-]C(=O)O   225
CC(=O)NCCCCCC([O])=O    CC(=O)NCCCCCC(=O)[O-]    394